Heats of reaction, calculated (gas phase, 298.15 K, machine-learned potential, ±0.6 kcal/mol)

reaction: heat of reaction (kcal/mol), ΔG (kcal/mol)
NC=CC(N)=O + Cl ⇌ NCC(Cl)C(N)=O: -1.6, 9.4
NC=CC1CCC1 + C ⇌ C=CN + CC1CCC1: 4.1, 2.5
NC=CCl + O ⇌ NC(O)CCl: -11.5, -0.1
NC=CF + Cl ⇌ NC(Cl)CF: -15.1, -4.4
NC=Cc1cccs1 + ClCl ⇌ NC=Cc1sccc1Cl + Cl: -27.9, -27.9
C#CC=CN(C)CC#C + BrBr ⇌ C#CCN(C)C(Br)C(Br)C#C: -20.9, -9.2
C#CC=CN(C)CCCl + Br ⇌ C#CC(Br)CN(C)CCCl: -4.2, 7.0
C#CCCN(C)C=CC(C)=O + CN ⇌ C#CCCN(C)C=CC(C)=NC + O: 2.2, 4.1